Isomers, computed (isolated molecules, 298.15 K)

C16H15N (±3 kJ/mol):

isomer,enthalpy above the lowest of these (kJ/mol)
N#Cc1ccc([C@H]2C=C[C@@H](C3CC3)C=C2)cc1,0
C#CC[C@@H]1CCC=C[C@H]1c1ccc(C#N)cc1,22

C2H4FNO2S (±1.4 kJ/mol):

isomer,enthalpy above the lowest of these (kJ/mol)
O=C(O)N(S)CF,0
O=C(O)[C@@H](S)NF,174
O=[N+]([O-])[C@@H](F)CS,291
O=[N+]([O-])CSCF,310

C11H17NSi (±1 kJ/mol):

isomer,enthalpy above the lowest of these (kJ/mol)
C[Si](C)(C)[C@@H]1N[C@H]1c1ccccc1,0
C[Si](C)(C)[C@@H]1N[C@@H]1c1ccccc1,3

C13H20N6O (±1.3 kJ/mol):

isomer,enthalpy above the lowest of these (kJ/mol)
c1c[nH]c(/N=N/[C@@H]2CO[C@@H]3NCCC[C@@]34NCC[C@@H]24)n1,0
c1c[nH]c(/N=N/[C@@H]2CO[C@@H]3NCCC[C@]34NCC[C@H]24)n1,4
c1c[nH]c(/N=N\[C@@H]2CO[C@@H]3NCCC[C@@]34NCC[C@@H]24)n1,41
c1c[nH]c(/N=N/[C@@H]2CO[C@H]3NCCC[C@@]34NCC[C@H]24)n1,92

C10H13N3O3 (±1.1 kJ/mol):

isomer,enthalpy above the lowest of these (kJ/mol)
O=C(Nc1conn1)[C@@H]1CO[C@H]2CCC[C@H]21,0
O=C(Nc1conn1)[C@@H]1CO[C@@H]2CCC[C@@H]21,12
O=C(Nc1conn1)[C@@H]1CO[C@H]2CCC[C@@H]21,56
O=C(Nc1conn1)[C@@H]1CO[C@@H]2CCC[C@H]21,57

C12H16O (±1 kJ/mol):

isomer,enthalpy above the lowest of these (kJ/mol)
C#C/C=C/[C@@H]1O[C@@H]2CCC[C@@H]2[C@H]1C,0
C#C/C=C/[C@@H]1O[C@H]2CCC[C@H]2[C@H]1C,1
C#C/C=C/[C@@H]1O[C@H]2CCC[C@@H]2[C@H]1C,45
C#C/C=C/[C@@H]1O[C@@H]2CCC[C@H]2[C@@H]1C,49

C7H17NSi (±0.8 kJ/mol):

isomer,enthalpy above the lowest of these (kJ/mol)
CN(C)[C@@H]1CC[C@@H]([SiH3])C1,0
CN(C)[C@@H]1CC[C@H]([SiH3])C1,0

C7H11NO3 (±2 kJ/mol):

isomer,enthalpy above the lowest of these (kJ/mol)
COC(=O)[C@@H]1CC[C@H]1C(N)=O,0
N#CCC(=O)C[C@@H](O)CCO,63
COCC[C@@H](C#N)OC(C)=O,76
C=CO[C@@H](/C=C/C(N)=O)CO,121
COCCC(=O)/N=C/C(C)=O,122
C=C(C)CC(=O)O/N=C/CO,228